Bond strengths, calculated (gas phase, 298.15 K, machine-learned potential, ±2 kJ/mol):

**COc1ccc(CC(=O)C[SiH3])cc1**

bond	radicals formed	bond dissociation enthalpy (kJ/mol)
C-O	methyl radical, [CH3] + [O]c1ccc(CC(=O)C[SiH3])cc1	272.6
C-O	methoxy radical, C[O] + O=C(C[SiH3])Cc1cc[c]cc1	427.2
C-C	COc1cc[c]cc1 + [CH2]C(=O)C[SiH3]	413.6
C-C	[CH2]c1ccc(OC)cc1 + O=[C]C[SiH3]	300.5
C-C	COc1ccc(C[C]=O)cc1 + [CH2][SiH3]	351.8
C-Si	[CH2]C(=O)Cc1ccc(OC)cc1 + [SiH3]	346.7
C-H	[CH2]Oc1ccc(CC(=O)C[SiH3])cc1 + hydrogen atom, [H]	409.0
C-H	COc1[c]cc(CC(=O)C[SiH3])cc1 + hydrogen atom, [H]	471.0
C-H	COc1c[c]c(CC(=O)C[SiH3])cc1 + hydrogen atom, [H]	470.4
C-H	COc1ccc([CH]C(=O)C[SiH3])cc1 + hydrogen atom, [H]	347.6
C-H	COc1ccc(CC(=O)[CH][SiH3])cc1 + hydrogen atom, [H]	397.3
Si-H	COc1ccc(CC(=O)C[SiH2])cc1 + hydrogen atom, [H]	388.0

**CP(C)(=O)CC(=O)CC(F)(F)F**

bond	radicals formed	bond dissociation enthalpy (kJ/mol)
C-P	methyl radical, [CH3] + C[P](=O)CC(=O)CC(F)(F)F	363.6
C-P	C[P](C)=O + [CH2]C(=O)CC(F)(F)F	339.4
C-C	[CH2]P(C)(C)=O + O=[C]CC(F)(F)F	363.5
C-C	CP(C)(=O)C[C]=O + [CH2]C(F)(F)F	359.9
C-C	[CH2]C(=O)CP(C)(C)=O + F[C](F)F	387.7
C-F	CP(C)(=O)CC(=O)C[C](F)F + fluorine atom, [F]	528.5
C-H	[CH2]P(C)(=O)CC(=O)CC(F)(F)F + hydrogen atom, [H]	431.7
C-H	CP(C)(=O)[CH]C(=O)CC(F)(F)F + hydrogen atom, [H]	407.1
C-H	CP(C)(=O)CC(=O)[CH]C(F)(F)F + hydrogen atom, [H]	414.2

**CP(C)(=O)CC(=O)CCN**

bond	radicals formed	bond dissociation enthalpy (kJ/mol)
C-P	methyl radical, [CH3] + C[P](=O)CC(=O)CCN	365.6
C-P	C[P](C)=O + [CH2]C(=O)CCN	340.5
C-C	[CH2]P(C)(C)=O + NCC[C]=O	361.5
C-C	CP(C)(=O)C[C]=O + [CH2]CN	368.1
C-C	[CH2]C(=O)CP(C)(C)=O + [CH2]N	328.9
C-N	[CH2]CC(=O)CP(C)(C)=O + amino radical, [NH2]	363.5
C-H	[CH2]P(C)(=O)CC(=O)CCN + hydrogen atom, [H]	432.5
C-H	CP(C)(=O)[CH]C(=O)CCN + hydrogen atom, [H]	405.0
C-H	CP(C)(=O)CC(=O)[CH]CN + hydrogen atom, [H]	390.0
C-H	CP(C)(=O)CC(=O)C[CH]N + hydrogen atom, [H]	386.5
N-H	CP(C)(=O)CC(=O)CC[NH] + hydrogen atom, [H]	423.8

**CP(C)(=O)CC(=O)CCc1ccccc1**

bond	radicals formed	bond dissociation enthalpy (kJ/mol)
C-P	methyl radical, [CH3] + C[P](=O)CC(=O)CCc1ccccc1	359.2
C-P	C[P](C)=O + [CH2]C(=O)CCc1ccccc1	347.9
C-C	[CH2]P(C)(C)=O + O=[C]CCc1ccccc1	366.8
C-C	CP(C)(=O)C[C]=O + [CH2]Cc1ccccc1	371.7
C-C	[CH2]C(=O)CP(C)(C)=O + benzyl radical, [CH2]c1ccccc1	311.5
C-C	[CH2]CC(=O)CP(C)(C)=O + phenyl radical, [c]1ccccc1	437.9
C-H	[CH2]P(C)(=O)CC(=O)CCc1ccccc1 + hydrogen atom, [H]	430.8
C-H	CP(C)(=O)[CH]C(=O)CCc1ccccc1 + hydrogen atom, [H]	408.7
C-H	CP(C)(=O)CC(=O)[CH]Cc1ccccc1 + hydrogen atom, [H]	388.2
C-H	CP(C)(=O)CC(=O)C[CH]c1ccccc1 + hydrogen atom, [H]	375.7
C-H	CP(C)(=O)CC(=O)CCc1[c]cccc1 + hydrogen atom, [H]	472.9
C-H	CP(C)(=O)CC(=O)CCc1c[c]ccc1 + hydrogen atom, [H]	470.4
C-H	CP(C)(=O)CC(=O)CCc1cc[c]cc1 + hydrogen atom, [H]	471.5

**CP(C)(=O)CC(=O)C[N+](=O)[O-]**

bond	radicals formed	bond dissociation enthalpy (kJ/mol)
C-P	methyl radical, [CH3] + C[P](=O)CC(=O)C[N+](=O)[O-]	365.0
C-P	C[P](C)=O + [CH2]C(=O)C[N+](=O)[O-]	337.5
C-C	[CH2]P(C)(C)=O + O=[C]C[N+](=O)[O-]	367.2
C-C	CP(C)(=O)C[C]=O + [CH2][N+](=O)[O-]	344.9
C-H	[CH2]P(C)(=O)CC(=O)C[N+](=O)[O-] + hydrogen atom, [H]	431.7
C-H	CP(C)(=O)[CH]C(=O)C[N+](=O)[O-] + hydrogen atom, [H]	409.0
C-H	CP(C)(=O)CC(=O)[CH][N+](=O)[O-] + hydrogen atom, [H]	402.2
C-N	[CH2]C(=O)CP(C)(C)=O + O=[N+][O-]	216.8

**CP(C)CC(=O)CCC#N**

bond	radicals formed	bond dissociation enthalpy (kJ/mol)
C-P	methyl radical, [CH3] + C[P]CC(=O)CCC#N	310.0
C-P	C[P]C + [CH2]C(=O)CCC#N	287.9
C-C	[CH2]P(C)C + N#CCC[C]=O	341.6
C-C	CP(C)C[C]=O + [CH2]CC#N	355.8
C-C	[CH2]C(=O)CP(C)C + [CH2]C#N	326.4
C-C	[CH2]CC(=O)CP(C)C + [C]#N	506.3
C-H	[CH2]P(C)CC(=O)CCC#N + hydrogen atom, [H]	409.9
C-H	CP(C)[CH]C(=O)CCC#N + hydrogen atom, [H]	370.2
C-H	CP(C)CC(=O)[CH]CC#N + hydrogen atom, [H]	393.0
C-H	CP(C)CC(=O)C[CH]C#N + hydrogen atom, [H]	390.4